Enthalpies of isomers (computed, gas phase, 298.15 K)

**C6H10O4 (±0.02 eV)**

| isomer | enthalpy above the lowest of these (eV) |
| --- | --- |
| O=C(O)[C@H]1CO[C@H](CO)C1 | 0.106 |
| CCOC(=O)OCC(C)=O | 0.000 |
| COC/C(O)=C/C(=O)OC | 0.735 |
| COC(=O)C1COCOC1 | 0.756 |

**C11H15NO4S (±0.012 eV)**

| isomer | enthalpy above the lowest of these (eV) |
| --- | --- |
| CS(=O)(=O)c1cocc1/C=N/[C@H]1CCCCO1 | 0.000 |
| CS(=O)(=O)c1cocc1/C=N\[C@H]1CCCCO1 | 0.225 |

**C13H17N5O5S (±0.015 eV)**

| isomer | enthalpy above the lowest of these (eV) |
| --- | --- |
| CNc1nc(/C(=N\O[C@H](C)c2ccc(O)cc2)S(N)(=O)=O)c(O)[nH]1 | 0.000 |
| CNc1nc(/C(=N/O[C@H](C)c2ccc(O)cc2)S(N)(=O)=O)c(O)[nH]1 | 0.171 |

**C3H4BBr (±0.011 eV)**

| isomer | enthalpy above the lowest of these (eV) |
| --- | --- |
| C#CCBBr | 0.000 |
| C#CBCBr | 0.645 |

**C6H13NO2 (±0.018 eV)**

| isomer | enthalpy above the lowest of these (eV) |
| --- | --- |
| CCC(=O)N(C)CCO | 0.164 |
| COCCC(=O)CCN | 0.878 |
| COCC(=O)CN(C)C | 1.570 |
| COCCN(C)C(C)=O | 0.576 |
| CCCC(=O)N(C)CO | 0.000 |
| CCC(=O)N(C)COC | 0.473 |
| CCCN(C)C(=O)CO | 0.109 |
| CC(=O)N(C)CCCO | 0.002 |

**C15H17N3O (±0.013 eV)**

| isomer | enthalpy above the lowest of these (eV) |
| --- | --- |
| C[C@H]1Cc2cnncc2[C@@H](O)[C@@H]1Nc1ccccc1 | 0.002 |
| C[C@H]1Cc2cnncc2[C@@H](O)[C@H]1Nc1ccccc1 | 0.000 |
| C[C@H]1Cc2cnncc2[C@H](O)[C@H]1Nc1ccccc1 | 0.030 |
| C[C@H]1Cc2cnncc2[C@H](O)[C@@H]1Nc1ccccc1 | 0.018 |

**C5H10FNO3 (±0.009 eV)**

| isomer | enthalpy above the lowest of these (eV) |
| --- | --- |
| CC(=O)N[C@H](O)[C@H](O)CF | 0.022 |
| CC(=O)N[C@H](O)[C@@H](O)CF | 0.000 |

**C17H22ClNS (±0.013 eV)**

| isomer | enthalpy above the lowest of these (eV) |
| --- | --- |
| N[C@H](c1ccc(Cl)cc1)[C@@H]1CC[C@H]2C[C@H]3CC[C@@H]3[C@@H]2S1 | 1.275 |
| N[C@H](c1ccc(Cl)cc1)[C@H]1CC[C@@H]2C[C@H]3CC[C@@H]3[C@H]2S1 | 0.994 |
| N[C@H](c1ccc(Cl)cc1)[C@H]1CC[C@H]2C[C@@H]3CC[C@@H]3[C@H]2S1 | 0.003 |
| N[C@H](c1ccc(Cl)cc1)[C@H]1CC[C@@H]2C[C@H]3CC[C@H]3[C@H]2S1 | 0.000 |